Distorted molecules: calculated positions (Å) and forces (eV/Å, ±0.009); atoms in the order of the SMILES, hydrogens last

# CP(C)/C=C/[C@H](O)Oc1ccccc1

Energy above the relaxed shape: 1.264 eV

Positions:
C1 0.623 -3.962 -1.497
P2 0.408 -2.650 -2.773
C3 2.239 -2.284 -2.976
C4 0.135 -1.263 -1.550
C5 -0.906 -0.380 -1.653
C6 -1.211 0.736 -0.668
O7 -1.323 1.967 -1.470
O8 -0.087 0.829 0.266
C9 -0.375 1.523 1.383
C10 0.490 1.335 2.496
C11 0.371 2.059 3.621
C12 -0.720 2.937 3.790
C13 -1.635 3.055 2.791
C14 -1.406 2.430 1.555
H15 1.002 -4.840 -2.054
H16 1.305 -3.806 -0.703
H17 -0.377 -4.228 -1.133
H18 2.657 -3.200 -3.647
H19 2.818 -2.195 -2.133
H20 2.305 -1.392 -3.572
H21 0.836 -1.193 -0.741
H22 -1.536 -0.523 -2.504
H23 -2.022 0.543 -0.124
H24 -0.514 2.034 -1.986
H25 1.353 0.632 2.305
H26 1.056 1.840 4.475
H27 -0.941 3.474 4.681
H28 -2.422 3.785 2.778
H29 -2.123 2.640 0.707

Forces:
C1 -1.102 -1.278 -1.530
P2 1.224 1.120 1.584
C3 -1.176 -2.727 -4.057
C4 -1.531 0.590 -0.894
C5 1.769 -1.345 0.959
C6 5.395 1.284 -3.632
O7 -0.492 -1.259 1.548
O8 -1.285 -0.332 -1.439
C9 0.303 0.741 1.910
C10 1.443 -1.650 -2.833
C11 -0.120 0.413 2.650
C12 0.148 -0.491 0.342
C13 0.445 0.299 -1.772
C14 -1.633 -0.182 -1.593
H15 -0.229 0.211 0.240
H16 0.553 0.653 0.803
H17 0.332 -0.004 0.148
H18 -0.742 2.150 1.511
H19 1.065 0.099 2.212
H20 0.244 0.339 -0.326
H21 0.213 0.071 0.406
H22 -0.674 0.347 -0.223
H23 -3.622 -0.100 1.862
H24 -0.020 -0.211 0.112
H25 -1.056 0.782 0.520
H26 -0.568 0.461 -0.866
H27 0.425 0.197 0.734
H28 -0.326 0.045 0.520
H29 1.019 -0.225 1.104

# CO[C@](O)(CN)Cc1ccc([N+](=O)[O-])cc1

Energy above the relaxed shape: 0.762 eV

Positions:
C1 -0.880 -1.707 -0.908
O2 0.526 -1.896 -0.806
C3 1.352 -0.747 -0.920
O4 0.883 0.169 -1.811
C5 2.727 -1.332 -1.238
N6 2.671 -1.882 -2.588
C7 1.416 0.078 0.366
C8 0.121 0.683 0.831
C9 -0.469 0.253 2.021
C10 -1.669 0.790 2.464
C11 -2.273 1.772 1.696
N12 -3.542 2.347 2.151
O13 -4.059 3.208 1.452
O14 -4.009 1.933 3.202
C15 -1.710 2.236 0.517
C16 -0.508 1.688 0.092
H17 -1.120 -0.951 -1.653
H18 -1.315 -1.423 0.049
H19 -1.291 -2.664 -1.216
H20 1.303 -0.356 -2.763
H21 3.459 -0.525 -1.223
H22 2.986 -2.060 -0.467
H23 3.596 -2.046 -2.957
H24 2.176 -2.764 -2.578
H25 1.814 -0.570 1.147
H26 2.141 0.874 0.191
H27 0.015 -0.520 2.603
H28 -2.136 0.463 3.380
H29 -2.211 3.009 -0.045
H30 -0.058 2.028 -0.830

Forces:
C1 0.024 -0.021 -0.015
O2 -0.002 -0.145 -0.160
C3 -0.306 0.363 2.056
O4 2.121 -2.514 -5.800
C5 -0.087 0.208 -0.251
N6 -0.170 0.188 0.035
C7 0.353 -0.459 0.770
C8 0.032 -0.051 -0.023
C9 0.018 -0.002 -0.024
C10 -0.014 -0.008 0.026
C11 -0.005 -0.007 0.026
N12 -0.007 0.037 -0.031
O13 0.011 -0.027 0.022
O14 -0.010 -0.008 0.011
C15 -0.012 0.029 -0.025
C16 -0.033 0.099 0.005
H17 -0.020 -0.021 0.025
H18 -0.005 0.009 0.004
H19 -0.007 -0.014 -0.004
H20 -1.740 2.220 3.186
H21 0.004 -0.006 -0.003
H22 -0.064 0.018 -0.002
H23 -0.025 0.050 -0.058
H24 -0.037 0.007 -0.011
H25 0.009 0.073 0.169
H26 0.006 -0.020 -0.012
H27 -0.004 0.005 -0.001
H28 0.002 0.003 -0.010
H29 0.011 -0.015 0.008
H30 -0.042 0.011 0.084